Calculated bond lengths and angles (isolated molecules, atoms numbered as in the SMILES, hydrogens last):

O/C=C\C=C\c1ccncc1

bond,length (Å)
O1-C2,1.363
C2=C3,1.340
C3-C4,1.444
C4=C5,1.346
C5-C6,1.461
C6:C7,1.399
C7:C8,1.386
C8:N9,1.339
N9:C10,1.334
C10:C11,1.389
C11:C6,1.396

angle,value (degrees)
O1-C2-C3,121.6
C2-C3-C4,123.9
C3-C4-C5,123.0
C4-C5-C6,125.9
C5-C6-C7,123.9
C5-C6-C11,119.6
C7-C6-C11,116.4
C6-C7-C8,119.4
C7-C8-N9,124.3
C8-N9-C10,116.2
N9-C10-C11,123.9
C10-C11-C6,119.8

CC(=O)N[C@H]1CCC[C@H]2[C@H](S)SC[C@@]21C(F)(F)F

bond,length (Å)
C1-C2,1.508
C2=O3,1.219
C2-N4,1.363
N4-C5,1.445
C5-C6,1.531
C6-C7,1.531
C7-C8,1.531
C8-C9,1.520
C9-C10,1.524
C10-S11,1.805
C10-S12,1.822
S12-C13,1.831
C13-C14,1.540
C14-C15,1.533
C15-F16,1.346
C15-F17,1.336
C15-F18,1.340
C14-C5,1.549
C14-C9,1.543

angle,value (degrees)
C1-C2-O3,122.3
C1-C2-N4,115.0
O3-C2-N4,122.7
C2-N4-C5,122.1
N4-C5-C6,111.8
N4-C5-C14,114.5
C6-C5-C14,112.8
C5-C6-C7,112.0
C6-C7-C8,113.7
C7-C8-C9,108.7
C8-C9-C10,117.9
C8-C9-C14,114.4
C10-C9-C14,108.2
C9-C10-S11,114.6

CC(=O)N[C@H]1CCC[C@H]2[C@@H](S)SC[C@@]21C(F)(F)F

bond,length (Å)
C1-C2,1.508
C2=O3,1.220
C2-N4,1.362
N4-C5,1.445
C5-C6,1.529
C6-C7,1.531
C7-C8,1.532
C8-C9,1.521
C9-C10,1.533
C10-S11,1.814
C10-S12,1.824
S12-C13,1.829
C13-C14,1.534
C14-C15,1.536
C15-F16,1.348
C15-F17,1.337
C15-F18,1.338
C14-C5,1.552
C14-C9,1.546

angle,value (degrees)
C1-C2-O3,121.8
C1-C2-N4,115.4
O3-C2-N4,122.7
C2-N4-C5,121.8
N4-C5-C6,112.6
N4-C5-C14,115.2
C6-C5-C14,111.7
C5-C6-C7,111.1
C6-C7-C8,113.8
C7-C8-C9,109.3
C8-C9-C10,118.0
C8-C9-C14,115.1
C10-C9-C14,110.7
C9-C10-S11,118.7

CC(=O)O[C@H]1C[C@H](C(F)(F)F)CCC1=O

bond,length (Å)
C1-C2,1.496
C2=O3,1.201
C2-O4,1.356
O4-C5,1.417
C5-C6,1.526
C6-C7,1.531
C7-C8,1.514
C8-F9,1.338
C8-F10,1.342
C8-F11,1.338
C7-C12,1.532
C12-C13,1.535
C13-C14,1.507
C14=O15,1.207
C14-C5,1.522

angle,value (degrees)
C1-C2-O3,126.3
C1-C2-O4,110.6
O3-C2-O4,123.1
C2-O4-C5,114.7
O4-C5-C6,106.9
O4-C5-C14,110.8
C6-C5-C14,109.5
C5-C6-C7,113.4
C6-C7-C8,112.4
C6-C7-C12,112.0
C8-C7-C12,112.5
C7-C8-F9,111.1
C7-C8-F10,113.5
C7-C8-F11,111.2

CC(=O)O[C@H]1C[C@@H](C(F)(F)F)CCC1=O

bond,length (Å)
C1-C2,1.495
C2=O3,1.202
C2-O4,1.357
O4-C5,1.415
C5-C6,1.522
C6-C7,1.528
C7-C8,1.510
C8-F9,1.339
C8-F10,1.339
C8-F11,1.339
C7-C12,1.528
C12-C13,1.532
C13-C14,1.508
C14=O15,1.206
C14-C5,1.524

angle,value (degrees)
C1-C2-O3,126.3
C1-C2-O4,110.7
O3-C2-O4,123.0
C2-O4-C5,114.5
O4-C5-C6,108.1
O4-C5-C14,110.9
C6-C5-C14,109.6
C5-C6-C7,109.8
C6-C7-C8,110.5
C6-C7-C12,111.4
C8-C7-C12,110.9
C7-C8-F9,111.6
C7-C8-F10,111.4
C7-C8-F11,112.1

CC/C=C/C(=O)OCOc1ccccc1

bond,length (Å)
C1-C2,1.519
C2-C3,1.494
C3=C4,1.335
C4-C5,1.474
C5=O6,1.202
C5-O7,1.363
O7-C8,1.420
C8-O9,1.391
O9-C10,1.372
C10:C11,1.393
C11:C12,1.386
C12:C13,1.393
C13:C14,1.387
C14:C15,1.394
C15:C10,1.391

angle,value (degrees)
C1-C2-C3,115.3
C2-C3-C4,125.8
C3-C4-C5,119.9
C4-C5-O6,126.4
C4-C5-O7,110.1
O6-C5-O7,123.4
C5-O7-C8,115.4
O7-C8-O9,111.6
C8-O9-C10,117.7
O9-C10-C11,115.2
O9-C10-C15,124.4
C11-C10-C15,120.4
C10-C11-C12,119.8
C11-C12-C13,120.4